Isomers (computed, isolated molecules, 298.15 K, from a machine-learned potential, ±0.3 kcal/mol):

C7H12N2O2:

isomer: relative enthalpy (kcal/mol)
- CC(=O)[C@]12NCC[C@@H]1CON2: 18.6
- CC(=O)[C@]12NCC[C@H]1CON2: 0.0

C12H11F3N4O2:

- Cn1ccnc1/C(=N/O)[C@](O)(c1cccnc1)C(F)(F)F: 3.8
- Cn1ccnc1/C(=N\O)[C@](O)(c1cccnc1)C(F)(F)F: 0.0